**Computed tautomers (gas phase, 298.15 K, from a machine-learned potential, ±0.5 kcal/mol)**

| tautomer A | tautomer B | ΔH (A to B) (kcal/mol) | ΔG (A to B) (kcal/mol) |
| --- | --- | --- | --- |
| OC(O)=CC(F)C(F)F | O=C(O)CC(F)C(F)F | -23.7 | -24.1 |
| [O-][N+](O)=C1CCCC(C2CC2)N1 | O=[N+]([O-])C1CCCC(C2CC2)N1 | -10.1 | -9.5 |